**Reaction energies (computed, gas phase, 298.15 K, from a machine-learned potential, ±2 kJ/mol)**

| reaction | reaction enthalpy (kJ/mol) | ΔG (kJ/mol) | log10 K |
| --- | --- | --- | --- |
| O=C(F)C1CO1 + ClCl (chlorine) = O=C(F)C1OC1Cl + Cl (hydrogen chloride) | -118.7 | -117.6 | 20.6 |
| O=C(F)C1CO1 + ClCl (chlorine) = O=C(F)C1(Cl)CO1 + Cl (hydrogen chloride) | -108.9 | -106.2 | 18.6 |
| O=C(F)C1CO1 + O (water) = O=C(F)C(O)CO | -105.2 | -60.7 | 10.6 |
| O=C(F)C1CO1 + C (methane) = CC1CO1 (methyloxirane) + O=CF | 21.0 | 13.1 | -2.3 |
| O=C([SiH3])C1CO1 + NO (hydroxylamine) = ON=C([SiH3])C1CO1 + O (water) | -62.6 | -57.3 | 10.0 |
| O=C([SiH3])C1CO1 + CO (methanol) = COC(O)([SiH3])C1CO1 | -44.3 | 10.5 | -1.8 |
| O=C([SiH3])C1CO1 + ClCl (chlorine) = O=C([SiH3])C1(Cl)CO1 + Cl (hydrogen chloride) | -115.2 | -112.9 | 19.8 |
| O=C([SiH3])C1CO1 + C#N (hydrogen cyanide) = N#CC(O)([SiH3])C1CO1 | -62.4 | -15.2 | 2.7 |
| O=C([SiH3])C1CO1 + ClCl (chlorine) = O=C([SiH3])C1OC1Cl + Cl (hydrogen chloride) | -116.0 | -115.5 | 20.2 |
| O=C([SiH3])C1CO1 + [H][H] (hydrogen) = OC([SiH3])C1CO1 | -81.9 | -44.5 | 7.8 |
| O=C([SiH3])C1CO1 + O (water) = O=C([SiH3])C(O)CO | -101.8 | -58.2 | 10.2 |
| C1CO1 (ethylene oxide) + ClCl (chlorine) = ClC1CO1 (chlorooxirane) + Cl (hydrogen chloride) | -127.6 | -127.7 | 22.4 |
| C1CO1 (ethylene oxide) + O (water) = OCCO (ethylene glycol) | -95.4 | -54.4 | 9.5 |
| C1OC1C1CO1 (oxiranyloxirane) + O (water) = OCC(O)C1CO1 | -102.2 | -54.6 | 9.6 |
| C1OC1C1CO1 (oxiranyloxirane) + ClCl (chlorine) = ClC1OC1C1CO1 + Cl (hydrogen chloride) | -125.4 | -123.9 | 21.7 |
| C1OC1C1CO1 (oxiranyloxirane) + ClCl (chlorine) = ClC1(C2CO2)CO1 + Cl (hydrogen chloride) | -132.0 | -128.2 | 22.5 |